Deprotonation enthalpies, calculated (isolated molecules, 298.15 K, machine-learned potential, ±2 kJ/mol)

CN(C)C1CCCC(C(C)(C)C)N1:

{"ion_formed": "CN(C)C1CCCC(C(C)(C)C)[N-]1", "atom": "N", "deprotonation_enthalpy_kj_per_mol": 1591.0}

CN(C)C1CCCC(C(F)(F)F)N1:

{"ion_formed": "CN(C)C1CCCC(C(F)(F)F)[N-]1", "atom": "N", "deprotonation_enthalpy_kj_per_mol": 1561.9}

CN(C)C1CCCC(C=O)N1:

{"ion_formed": "CN(C)C1CCC[C-](C=O)N1", "atom": "C", "deprotonation_enthalpy_kj_per_mol": 1499.8}
{"ion_formed": "CN(C)C1CCCC(C=O)[N-]1", "atom": "N", "deprotonation_enthalpy_kj_per_mol": 1562.4}